Computed bond lengths and angles (gas phase, atoms numbered as in the SMILES, hydrogens last):

CN[C@@H]1C[C@@H](C)[C@H]2C[C@@H](Nc3csnn3)[C@@H](NN)[C@@H]21

| bond | length (Å) |
| --- | --- |
| C1-N2 | 1.456 |
| N2-C3 | 1.460 |
| C3-C4 | 1.555 |
| C4-C5 | 1.563 |
| C5-C6 | 1.523 |
| C5-C7 | 1.530 |
| C7-C8 | 1.528 |
| C8-C9 | 1.563 |
| C9-N10 | 1.449 |
| N10-C11 | 1.370 |
| C11:C12 | 1.377 |
| C12:S13 | 1.690 |
| S13:N14 | 1.672 |
| N14:N15 | 1.288 |
| C9-C16 | 1.557 |
| C16-N17 | 1.452 |
| N17-N18 | 1.429 |
| C16-C19 | 1.515 |
| C19-C3 | 1.522 |
| C19-C7 | 1.520 |
| N15:C11 | 1.372 |

| angle | value (degrees) |
| --- | --- |
| C1-N2-C3 | 112.7 |
| N2-C3-C4 | 111.0 |
| N2-C3-C19 | 111.2 |
| C4-C3-C19 | 101.2 |
| C3-C4-C5 | 108.3 |
| C4-C5-C6 | 111.9 |
| C4-C5-C7 | 102.1 |
| C6-C5-C7 | 113.7 |
| C5-C7-C8 | 126.1 |
| C5-C7-C19 | 103.3 |
| C8-C7-C19 | 103.8 |
| C7-C8-C9 | 104.2 |
| C8-C9-N10 | 110.8 |
| C8-C9-C16 | 105.4 |

CN[C@@H]1C[C@H](C)CCOCN1C(C)C

| bond | length (Å) |
| --- | --- |
| C1-N2 | 1.457 |
| N2-C3 | 1.467 |
| C3-C4 | 1.528 |
| C4-C5 | 1.532 |
| C5-C6 | 1.528 |
| C5-C7 | 1.538 |
| C7-C8 | 1.528 |
| C8-O9 | 1.418 |
| O9-C10 | 1.415 |
| C10-N11 | 1.440 |
| N11-C12 | 1.469 |
| C12-C13 | 1.524 |
| C12-C14 | 1.522 |
| N11-C3 | 1.447 |

| angle | value (degrees) |
| --- | --- |
| C1-N2-C3 | 113.7 |
| N2-C3-C4 | 109.7 |
| N2-C3-N11 | 111.1 |
| C4-C3-N11 | 112.7 |
| C3-C4-C5 | 115.7 |
| C4-C5-C6 | 108.7 |
| C4-C5-C7 | 115.0 |
| C6-C5-C7 | 108.6 |
| C5-C7-C8 | 118.2 |
| C7-C8-O9 | 116.4 |
| C8-O9-C10 | 114.8 |
| O9-C10-N11 | 113.2 |
| C10-N11-C12 | 113.6 |
| C10-N11-C3 | 113.9 |

CN[C@@H]1C[C@@H](C)N(CO)C1

| bond | length (Å) |
| --- | --- |
| C1-N2 | 1.456 |
| N2-C3 | 1.453 |
| C3-C4 | 1.531 |
| C4-C5 | 1.541 |
| C5-C6 | 1.518 |
| C5-N7 | 1.476 |
| N7-C8 | 1.428 |
| C8-O9 | 1.428 |
| N7-C10 | 1.453 |
| C10-C3 | 1.518 |

| angle | value (degrees) |
| --- | --- |
| C1-N2-C3 | 112.3 |
| N2-C3-C4 | 112.7 |
| N2-C3-C10 | 112.5 |
| C4-C3-C10 | 101.6 |
| C3-C4-C5 | 105.3 |
| C4-C5-C6 | 113.4 |
| C4-C5-N7 | 104.2 |
| C6-C5-N7 | 110.6 |
| C5-N7-C8 | 115.4 |
| C5-N7-C10 | 107.9 |
| C8-N7-C10 | 115.6 |
| N7-C8-O9 | 115.6 |
| N7-C10-C3 | 102.3 |

CN[C@@H]1C[C@@H](C)N[C@H](C=O)C1

| bond | length (Å) |
| --- | --- |
| C1-N2 | 1.455 |
| N2-C3 | 1.456 |
| C3-C4 | 1.524 |
| C4-C5 | 1.529 |
| C5-C6 | 1.530 |
| C5-N7 | 1.460 |
| N7-C8 | 1.441 |
| C8-C9 | 1.505 |
| C9=O10 | 1.206 |
| C8-C11 | 1.524 |
| C11-C3 | 1.525 |

| angle | value (degrees) |
| --- | --- |
| C1-N2-C3 | 113.6 |
| N2-C3-C4 | 109.2 |
| N2-C3-C11 | 110.8 |
| C4-C3-C11 | 109.5 |
| C3-C4-C5 | 113.0 |
| C4-C5-C6 | 112.7 |
| C4-C5-N7 | 107.9 |
| C6-C5-N7 | 114.5 |
| C5-N7-C8 | 114.2 |
| N7-C8-C9 | 110.5 |
| N7-C8-C11 | 109.6 |
| C9-C8-C11 | 111.7 |
| C8-C9-O10 | 124.1 |
| C8-C11-C3 | 109.3 |

CN[C@H]1C[C@@H](C)N[C@@H](C=O)C1

| bond | length (Å) |
| --- | --- |
| C1-N2 | 1.456 |
| N2-C3 | 1.456 |
| C3-C4 | 1.525 |
| C4-C5 | 1.524 |
| C5-C6 | 1.516 |
| C5-N7 | 1.456 |
| N7-C8 | 1.440 |
| C8-C9 | 1.505 |
| C9=O10 | 1.206 |
| C8-C11 | 1.523 |
| C11-C3 | 1.522 |

| angle | value (degrees) |
| --- | --- |
| C1-N2-C3 | 113.7 |
| N2-C3-C4 | 111.2 |
| N2-C3-C11 | 109.3 |
| C4-C3-C11 | 109.8 |
| C3-C4-C5 | 111.7 |
| C4-C5-C6 | 111.5 |
| C4-C5-N7 | 108.3 |
| C6-C5-N7 | 109.4 |
| C5-N7-C8 | 112.4 |
| N7-C8-C9 | 111.0 |
| N7-C8-C11 | 109.4 |
| C9-C8-C11 | 112.1 |
| C8-C9-O10 | 124.0 |
| C8-C11-C3 | 109.7 |

CN[C@@H]1C[C@@H](NS(=O)(=O)c2cc(N)n(CN)c2)N[C@@H](C)C1

| bond | length (Å) |
| --- | --- |
| C1-N2 | 1.456 |
| N2-C3 | 1.457 |
| C3-C4 | 1.520 |
| C4-C5 | 1.523 |
| C5-N6 | 1.484 |
| N6-S7 | 1.634 |
| S7=O8 | 1.428 |
| S7=O9 | 1.427 |
| S7-C10 | 1.733 |
| C10:C11 | 1.425 |
| C11:C12 | 1.373 |
| C12-N13 | 1.409 |
| C12:N14 | 1.376 |
| N14-C15 | 1.463 |
| C15-N16 | 1.436 |
| N14:C17 | 1.367 |
| C5-N18 | 1.440 |
| N18-C19 | 1.464 |
| C19-C20 | 1.532 |
| C19-C21 | 1.527 |
| C21-C3 | 1.524 |
| C17:C10 | 1.373 |

| angle | value (degrees) |
| --- | --- |
| C1-N2-C3 | 113.6 |
| N2-C3-C4 | 109.0 |
| N2-C3-C21 | 111.0 |
| C4-C3-C21 | 108.7 |
| C3-C4-C5 | 111.9 |
| C4-C5-N6 | 111.8 |
| C4-C5-N18 | 109.8 |
| N6-C5-N18 | 114.0 |
| C5-N6-S7 | 118.9 |
| N6-S7-O8 | 106.6 |
| N6-S7-O9 | 105.4 |
| N6-S7-C10 | 106.8 |
| O8-S7-O9 | 122.3 |
| O8-S7-C10 | 106.7 |